Electron affinities of radicals, computed (isolated molecules, 298.15 K, ±2 kJ/mol)

| radical | anion | electron affinity (kJ/mol) |
| --- | --- | --- |
| CC(=O)[CH]OC(=O)CC#N | CC(=O)[CH-]OC(=O)CC#N | 223 |
| [CH2]C(=O)COC(=O)CC#N | [CH2-]C(=O)COC(=O)CC#N | 244 |
| CC(=O)COC(=O)[CH]C#N | CC(=O)COC(=O)[CH-]C#N | 305 |